# Calculated bond dissociation enthalpies (isolated molecules, 298.15 K, machine-learned potential, ±2 kJ/mol)

## O=C1CC(C(F)(F)F)CCN1S

bond: radicals formed | bond dissociation enthalpy (kJ/mol)
C-F: O=C1CC([C](F)F)CCN1S + fluorine atom ([F]) | 534
C-H: O=C1CC(C(F)(F)F)[CH]CN1S + hydrogen atom ([H]) | 419
C-C: O=C1C[CH]CCN1S + F[C](F)F | 415
C-H: O=C1C[C](C(F)(F)F)CCN1S + hydrogen atom ([H]) | 415
C-H: O=C1[CH]C(C(F)(F)F)CCN1S + hydrogen atom ([H]) | 397
C-H: O=C1CC(C(F)(F)F)C[CH]N1S + hydrogen atom ([H]) | 385
S-H: O=C1CC(C(F)(F)F)CCN1[S] + hydrogen atom ([H]) | 319
N-S: O=C1CC(C(F)(F)F)CC[N]1 + sulfanyl radical ([SH]) | 289

## O=C1CC(C(F)(F)F)CCN1[N+](=O)[O-]

C-F: O=C1CC([C](F)F)CCN1[N+](=O)[O-] + fluorine atom ([F]) | 533
C-H: O=C1CC(C(F)(F)F)[CH]CN1[N+](=O)[O-] + hydrogen atom ([H]) | 427
C-H: O=C1C[C](C(F)(F)F)CCN1[N+](=O)[O-] + hydrogen atom ([H]) | 419
C-C: O=C1C[CH]CCN1[N+](=O)[O-] + F[C](F)F | 413
C-H: O=C1CC(C(F)(F)F)C[CH]N1[N+](=O)[O-] + hydrogen atom ([H]) | 400
C-H: O=C1[CH]C(C(F)(F)F)CCN1[N+](=O)[O-] + hydrogen atom ([H]) | 399
N-N: O=C1CC(C(F)(F)F)CC[N]1 + O=[N+][O-] | 186

## O=C1CC(C2CC2)CCN1Br

C-H: O=C1CC(C2[CH]C2)CCN1Br + hydrogen atom ([H]) | 456
C-H: O=C1CC([C]2CC2)CCN1Br + hydrogen atom ([H]) | 447
C-H: O=C1CC(C2CC2)[CH]CN1Br + hydrogen atom ([H]) | 421
C-C: O=C1C[CH]CCN1Br + [CH]1CC1 | 413
C-H: O=C1C[C](C2CC2)CCN1Br + hydrogen atom ([H]) | 403
C-H: O=C1[CH]C(C2CC2)CCN1Br + hydrogen atom ([H]) | 398
C-H: O=C1CC(C2CC2)C[CH]N1Br + hydrogen atom ([H]) | 388
Br-N: O=C1CC(C2CC2)CC[N]1 + bromine atom ([Br]) | 225

## O=C1CC(C2CC2)CCN1C1CC1

C-H: O=C1CC(C2CC2)CCN1C1[CH]C1 + hydrogen atom ([H]) | 457
C-H: O=C1CC(C2[CH]C2)CCN1C1CC1 + hydrogen atom ([H]) | 456
C-H: O=C1CC([C]2CC2)CCN1C1CC1 + hydrogen atom ([H]) | 446
C-H: O=C1CC(C2CC2)CCN1[C]1CC1 + hydrogen atom ([H]) | 426
C-N: O=C1CC(C2CC2)CC[N]1 + [CH]1CC1 | 421
C-H: O=C1CC(C2CC2)[CH]CN1C1CC1 + hydrogen atom ([H]) | 417
C-C: O=C1C[CH]CCN1C1CC1 + [CH]1CC1 | 412
C-H: O=C1C[C](C2CC2)CCN1C1CC1 + hydrogen atom ([H]) | 403
C-H: O=C1[CH]C(C2CC2)CCN1C1CC1 + hydrogen atom ([H]) | 393
C-H: O=C1CC(C2CC2)C[CH]N1C1CC1 + hydrogen atom ([H]) | 382

## O=C1CC(C2CC2)CCN1CO

C-H: O=C1CC(C2[CH]C2)CCN1CO + hydrogen atom ([H]) | 456
O-H: [O]CN1CCC(C2CC2)CC1=O + hydrogen atom ([H]) | 449
C-H: O=C1CC([C]2CC2)CCN1CO + hydrogen atom ([H]) | 447
C-H: O=C1CC(C2CC2)[CH]CN1CO + hydrogen atom ([H]) | 419
C-C: O=C1C[CH]CCN1CO + [CH]1CC1 | 413
C-H: O=C1C[C](C2CC2)CCN1CO + hydrogen atom ([H]) | 403
C-N: O=C1CC(C2CC2)CC[N]1 + [CH2]O | 399
C-H: O=C1[CH]C(C2CC2)CCN1CO + hydrogen atom ([H]) | 393
C-O: [CH2]N1CCC(C2CC2)CC1=O + hydroxyl radical ([OH]) | 389
C-H: O=C1CC(C2CC2)CCN1[CH]O + hydrogen atom ([H]) | 386
C-H: O=C1CC(C2CC2)C[CH]N1CO + hydrogen atom ([H]) | 383

## O=C1CC(C2CC2)CCN1Cl

C-H: O=C1CC(C2[CH]C2)CCN1Cl + hydrogen atom ([H]) | 456
C-H: O=C1CC([C]2CC2)CCN1Cl + hydrogen atom ([H]) | 446
C-H: O=C1CC(C2CC2)[CH]CN1Cl + hydrogen atom ([H]) | 421
C-C: O=C1C[CH]CCN1Cl + [CH]1CC1 | 413
C-H: O=C1C[C](C2CC2)CCN1Cl + hydrogen atom ([H]) | 404
C-H: O=C1[CH]C(C2CC2)CCN1Cl + hydrogen atom ([H]) | 395
C-H: O=C1CC(C2CC2)C[CH]N1Cl + hydrogen atom ([H]) | 390
Cl-N: O=C1CC(C2CC2)CC[N]1 + chlorine atom ([Cl]) | 264

## O=C1CC(C2CC2)CCN1S

C-H: O=C1CC(C2[CH]C2)CCN1S + hydrogen atom ([H]) | 456
C-H: O=C1CC([C]2CC2)CCN1S + hydrogen atom ([H]) | 447
C-H: O=C1CC(C2CC2)[CH]CN1S + hydrogen atom ([H]) | 419
C-C: O=C1C[CH]CCN1S + [CH]1CC1 | 413
C-H: O=C1C[C](C2CC2)CCN1S + hydrogen atom ([H]) | 403
C-H: O=C1[CH]C(C2CC2)CCN1S + hydrogen atom ([H]) | 392
C-H: O=C1CC(C2CC2)C[CH]N1S + hydrogen atom ([H]) | 384
S-H: O=C1CC(C2CC2)CCN1[S] + hydrogen atom ([H]) | 317
N-S: O=C1CC(C2CC2)CC[N]1 + sulfanyl radical ([SH]) | 287

## O=C1CC(CO)CCN1

N-H: O=C1CC(CO)CC[N]1 + hydrogen atom ([H]) | 451
O-H: [O]CC1CCNC(=O)C1 + hydrogen atom ([H]) | 439
C-H: O=C1CC(CO)[CH]CN1 + hydrogen atom ([H]) | 420
C-H: O=C1C[C](CO)CCN1 + hydrogen atom ([H]) | 410
C-H: O=C1CC([CH]O)CCN1 + hydrogen atom ([H]) | 398
C-O: [CH2]C1CCNC(=O)C1 + hydroxyl radical ([OH]) | 398
C-H: O=C1[CH]C(CO)CCN1 + hydrogen atom ([H]) | 397
C-H: O=C1CC(CO)C[CH]N1 + hydrogen atom ([H]) | 381
C-C: O=C1C[CH]CCN1 + [CH2]O | 360